Computed proton affinities (gas phase, 298.15 K, machine-learned potential, ±0.5 kcal/mol)

CS(=O)(=O)C1CC([N+](=O)[O-])OC1=O:

ion formed: atom | proton affinity (kcal/mol)
CS(=O)(=[OH+])C1CC([N+](=O)[O-])OC1=O: O | 189.4
CS(=O)(=O)C1CC([N+](=O)[O-])OC1=[OH+]: O | 187.8
CS(=O)(=O)C1CC([N+](=O)[O-])[OH+]C1=O: O | 168.5

Oc1ccc2c(O)c[nH]c2c1:

Oc1c[nH]c2cc([OH2+])ccc12: O | 185.2
Oc1ccc2c([OH2+])c[nH]c2c1: O | 183.6

CS(=O)(=O)C1COC1=O:

CS(=O)(=[OH+])C1COC1=O: O | 185.7
CS(=O)(=O)C1COC1=[OH+]: O | 185.4